## Calculated conformers of c1ccc(C[N@]2C[C@@H]2c2ccco2)cc1 (gas phase, atoms numbered as in the SMILES, hydrogens last, ±0.1 kcal/mol)

conformer: shape, relative energy (kcal/mol)
1: C3-C4-C5-N6 -132°; C4-C5-N6-C7 147°; C7-C8-C9-C10 8°, 0.00
2: C3-C4-C5-N6 -121°; C4-C5-N6-C7 151°; C7-C8-C9-C10 173°, 0.00
3: C3-C4-C5-N6 -125°; C4-C5-N6-C7 150°; C7-C8-C9-C10 173°, 0.01
4: C3-C4-C5-N6 -135°; C4-C5-N6-C7 146°; C7-C8-C9-C10 174°, 0.05
5: C3-C4-C5-N6 -137°; C4-C5-N6-C7 143°; C7-C8-C9-C10 175°, 0.08